# Calculated bond lengths and angles (isolated molecules, atoms numbered as in the SMILES, hydrogens last)

## C[Si](C)(C)c1ccc(NC(=O)ONc2nnsn2)cc1

bond: length (Å)
C1-Si2: 1.868
Si2-C3: 1.866
Si2-C4: 1.868
Si2-C5: 1.873
C5:C6: 1.397
C6:C7: 1.393
C7:C8: 1.391
C8-N9: 1.407
N9-C10: 1.349
C10=O11: 1.202
C10-O12: 1.387
O12-N13: 1.399
N13-C14: 1.392
C14:N15: 1.371
N15:N16: 1.292
N16:S17: 1.652
S17:N18: 1.623
C8:C19: 1.396
C19:C20: 1.385
C20:C5: 1.402
N18:C14: 1.311
C1-H21: 1.090
C1-H22: 1.091
C1-H23: 1.091
C3-H24: 1.091
C3-H25: 1.091
C3-H26: 1.091
C4-H27: 1.090
C4-H28: 1.091
C4-H29: 1.091
C6-H30: 1.083
C7-H31: 1.077
N9-H32: 1.006
N13-H33: 1.015
C19-H34: 1.083
C20-H35: 1.084

angle: value (degrees)
C1-Si2-C3: 110.2
C1-Si2-C4: 109.2
C1-Si2-C5: 108.9
C3-Si2-C4: 110.1
C3-Si2-C5: 109.3
C4-Si2-C5: 109.1
Si2-C5-C6: 122.5
Si2-C5-C20: 120.7
C6-C5-C20: 116.8
C5-C6-C7: 122.7
C6-C7-C8: 119.0
C7-C8-N9: 123.3
C7-C8-C19: 119.8
N9-C8-C19: 116.9

## CC(=O)NCCCCC1CC1

bond: length (Å)
C1-C2: 1.509
C2=O3: 1.221
C2-N4: 1.357
N4-C5: 1.451
C5-C6: 1.525
C6-C7: 1.524
C7-C8: 1.524
C8-C9: 1.505
C9-C10: 1.501
C10-C11: 1.506
C11-C9: 1.503
C1-H12: 1.088
C1-H13: 1.088
C1-H14: 1.087
N4-H15: 1.003
C5-H16: 1.090
C5-H17: 1.087
C6-H18: 1.093
C6-H19: 1.093
C7-H20: 1.093
C7-H21: 1.093
C8-H22: 1.092
C8-H23: 1.095
C9-H24: 1.083
C10-H25: 1.079
C10-H26: 1.080
C11-H27: 1.080
C11-H28: 1.081

angle: value (degrees)
C1-C2-O3: 121.6
C1-C2-N4: 115.6
O3-C2-N4: 122.8
C2-N4-C5: 122.9
N4-C5-C6: 113.0
C5-C6-C7: 114.1
C6-C7-C8: 113.9
C7-C8-C9: 111.9
C8-C9-C10: 119.7
C8-C9-C11: 118.4
C10-C9-C11: 60.2
C9-C10-C11: 60.0
C10-C11-C9: 59.8

## NC(=O)c1cc(Cl)c(Br)c(/C=N/O)c1

bond: length (Å)
N1-C2: 1.362
C2=O3: 1.215
C2-C4: 1.499
C4:C5: 1.393
C5:C6: 1.384
C6-Cl7: 1.721
C6:C8: 1.400
C8-Br9: 1.882
C8:C10: 1.400
C10-C11: 1.467
C11=N12: 1.278
N12-O13: 1.392
C10:C14: 1.399
C14:C4: 1.386
N1-H15: 1.004
N1-H16: 1.002
C5-H17: 1.080
C11-H18: 1.084
O13-H19: 0.960
C14-H20: 1.080

angle: value (degrees)
N1-C2-O3: 122.5
N1-C2-C4: 116.1
O3-C2-C4: 121.4
C2-C4-C5: 116.9
C2-C4-C14: 123.3
C5-C4-C14: 119.8
C4-C5-C6: 119.9
C5-C6-Cl7: 118.3
C5-C6-C8: 120.4
Cl7-C6-C8: 121.2
C6-C8-Br9: 119.4
C6-C8-C10: 120.0
Br9-C8-C10: 120.6
C8-C10-C11: 121.6

## Nc1c[nH]c(Cc2ccccc2)n1

bond: length (Å)
N1-C2: 1.397
C2:C3: 1.370
C3:N4: 1.385
N4:C5: 1.350
C5-C6: 1.498
C6-C7: 1.505
C7:C8: 1.394
C8:C9: 1.392
C9:C10: 1.390
C10:C11: 1.392
C11:C12: 1.390
C5:N13: 1.319
N13:C2: 1.370
C12:C7: 1.395
N1-H14: 1.007
N1-H15: 1.008
C3-H16: 1.073
N4-H17: 1.004
C6-H18: 1.091
C6-H19: 1.090
C8-H20: 1.083
C9-H21: 1.081
C10-H22: 1.081
C11-H23: 1.081
C12-H24: 1.083

angle: value (degrees)
N1-C2-C3: 129.3
N1-C2-N13: 119.8
C3-C2-N13: 110.8
C2-C3-N4: 104.5
C3-N4-C5: 107.8
N4-C5-C6: 123.4
N4-C5-N13: 111.4
C6-C5-N13: 125.2
C5-C6-C7: 112.5
C6-C7-C8: 120.6
C6-C7-C12: 120.6
C8-C7-C12: 118.7
C7-C8-C9: 120.8
C8-C9-C10: 120.0

## C#CC(=O)CC(C)C

bond: length (Å)
C1#C2: 1.207
C2-C3: 1.460
C3=O4: 1.211
C3-C5: 1.509
C5-C6: 1.522
C6-C7: 1.524
C6-C8: 1.523
C1-H9: 1.062
C5-H10: 1.094
C5-H11: 1.095
C6-H12: 1.092
C7-H13: 1.092
C7-H14: 1.090
C7-H15: 1.088
C8-H16: 1.090
C8-H17: 1.089
C8-H18: 1.092

angle: value (degrees)
C1-C2-C3: 178.1
C2-C3-O4: 120.9
C2-C3-C5: 115.1
O4-C3-C5: 124.0
C3-C5-C6: 114.5
C5-C6-C7: 111.0
C5-C6-C8: 109.8
C7-C6-C8: 110.7